## Bond strengths, calculated (isolated molecules, 298.15 K, some bonds left out, machine-learned potential, ±2 kJ/mol)

### NC1CCCC(C(=O)O)N1

| bond | radicals formed | bond dissociation enthalpy (kJ/mol) |
| --- | --- | --- |
| O-H | NC1CCCC(C([O])=O)N1 + hydrogen atom, [H] | 458 |
| C-O | NC1CCCC([C]=O)N1 + hydroxyl radical, [OH] | 449 |
| N-H | [NH]C1CCCC(C(=O)O)N1 + hydrogen atom, [H] | 423 |
| C-H | NC1CC[CH]C(C(=O)O)N1 + hydrogen atom, [H] | 419 |
| C-H | NC1[CH]CCC(C(=O)O)N1 + hydrogen atom, [H] | 419 |
| C-H | NC1C[CH]CC(C(=O)O)N1 + hydrogen atom, [H] | 412 |
| N-H | NC1CCCC(C(=O)O)[N]1 + hydrogen atom, [H] | 391 |
| C-H | N[C]1CCCC(C(=O)O)N1 + hydrogen atom, [H] | 379 |
| C-C | NC1CCC[CH]N1 + O=[C]O | 353 |
| C-N | amino radical, [NH2] + O=C(O)C1CCC[CH]N1 | 346 |

### Oc1coc(F)n1

| bond | radicals formed | bond dissociation enthalpy (kJ/mol) |
| --- | --- | --- |
| C-F | Oc1co[c]n1 + fluorine atom, [F] | 550 |
| C-H | Oc1[c]oc(F)n1 + hydrogen atom, [H] | 512 |
| C-O | hydroxyl radical, [OH] + Fc1n[c]co1 | 496 |
| O-H | [O]c1coc(F)n1 + hydrogen atom, [H] | 342 |

### COC(=O)C=NOC(=O)Cc1ccc(C#N)cc1

| bond | radicals formed | bond dissociation enthalpy (kJ/mol) |
| --- | --- | --- |
| C-C | COC(=O)C=NOC(=O)Cc1cc[c]cc1 + [C]#N | 560 |
| C-H | COC(=O)C=NOC(=O)Cc1c[c]c(C#N)cc1 + hydrogen atom, [H] | 479 |
| C-H | COC(=O)C=NOC(=O)Cc1[c]cc(C#N)cc1 + hydrogen atom, [H] | 477 |
| C-H | COC(=O)[C]=NOC(=O)Cc1ccc(C#N)cc1 + hydrogen atom, [H] | 445 |
| C-O | methoxy radical, C[O] + N#Cc1ccc(CC(=O)ON=C[C]=O)cc1 | 424 |
| C-H | [CH2]OC(=O)C=NOC(=O)Cc1ccc(C#N)cc1 + hydrogen atom, [H] | 418 |
| C-C | [CH2]C(=O)ON=CC(=O)OC + N#Cc1cc[c]cc1 | 416 |
| C-C | CO[C]=O + [CH]=NOC(=O)Cc1ccc(C#N)cc1 | 401 |
| C-O | methyl radical, [CH3] + N#Cc1ccc(CC(=O)ON=CC([O])=O)cc1 | 377 |
| C-H | COC(=O)C=NOC(=O)[CH]c1ccc(C#N)cc1 + hydrogen atom, [H] | 356 |
| C-C | COC(=O)C=NO[C]=O + [CH2]c1ccc(C#N)cc1 | 330 |
| C-O | COC(=O)C=N[O] + N#Cc1ccc(C[C]=O)cc1 | 293 |
| N-O | COC(=O)C=[N] + N#Cc1ccc(CC([O])=O)cc1 | 217 |

### COC1CCCC(C#N)N1

| bond | radicals formed | bond dissociation enthalpy (kJ/mol) |
| --- | --- | --- |
| C-C | COC1CCC[CH]N1 + [C]#N | 478 |
| C-H | COC1[CH]CCC(C#N)N1 + hydrogen atom, [H] | 426 |
| C-H | COC1CC[CH]C(C#N)N1 + hydrogen atom, [H] | 425 |
| C-H | COC1C[CH]CC(C#N)N1 + hydrogen atom, [H] | 417 |
| N-H | COC1CCCC(C#N)[N]1 + hydrogen atom, [H] | 410 |
| C-H | CO[C]1CCCC(C#N)N1 + hydrogen atom, [H] | 405 |
| C-H | [CH2]OC1CCCC(C#N)N1 + hydrogen atom, [H] | 402 |
| C-O | methoxy radical, C[O] + N#CC1CCC[CH]N1 | 356 |
| C-O | methyl radical, [CH3] + N#CC1CCCC([O])N1 | 355 |
| C-H | COC1CCC[C](C#N)N1 + hydrogen atom, [H] | 347 |

### O=CCNC(=O)NC[N+](=O)[O-]

| bond | radicals formed | bond dissociation enthalpy (kJ/mol) |
| --- | --- | --- |
| N-H | O=CCNC(=O)[N]C[N+](=O)[O-] + hydrogen atom, [H] | 451 |
| N-H | O=CC[N]C(=O)NC[N+](=O)[O-] + hydrogen atom, [H] | 447 |
| C-N | [NH]CC=O + O=[C]NC[N+](=O)[O-] | 415 |
| C-N | O=[C]NCC=O + [NH]C[N+](=O)[O-] | 400 |
| C-N | [NH]C(=O)NCC=O + [CH2][N+](=O)[O-] | 392 |
| C-H | O=[C]CNC(=O)NC[N+](=O)[O-] + hydrogen atom, [H] | 382 |
| C-H | O=CCNC(=O)N[CH][N+](=O)[O-] + hydrogen atom, [H] | 367 |
| C-N | [CH2]C=O + [NH]C(=O)NC[N+](=O)[O-] | 365 |
| C-H | O=C[CH]NC(=O)NC[N+](=O)[O-] + hydrogen atom, [H] | 336 |
| C-C | formyl radical, [CH]=O + [CH2]NC(=O)NC[N+](=O)[O-] | 330 |
| C-N | [CH2]NC(=O)NCC=O + O=[N+][O-] | 239 |

### CSC1CCC1Cl

| bond | radicals formed | bond dissociation enthalpy (kJ/mol) |
| --- | --- | --- |
| C-H | CSC1[CH]CC1Cl + hydrogen atom, [H] | 423 |
| C-H | CSC1C[CH]C1Cl + hydrogen atom, [H] | 421 |
| C-H | CSC1CC[C]1Cl + hydrogen atom, [H] | 407 |
| C-H | [CH2]SC1CCC1Cl + hydrogen atom, [H] | 394 |
| C-H | CS[C]1CCC1Cl + hydrogen atom, [H] | 386 |
| C-Cl | CSC1[CH]CC1 + chlorine atom, [Cl] | 364 |
| C-S | C[S] + ClC1[CH]CC1 | 314 |
| C-S | methyl radical, [CH3] + [S]C1CCC1Cl | 310 |

### NC1CCCCC1Br

| bond | radicals formed | bond dissociation enthalpy (kJ/mol) |
| --- | --- | --- |
| N-H | [NH]C1CCCCC1Br + hydrogen atom, [H] | 425 |
| C-H | NC1[CH]CCCC1Br + hydrogen atom, [H] | 417 |
| C-H | NC1C[CH]CCC1Br + hydrogen atom, [H] | 416 |
| C-H | NC1CC[CH]CC1Br + hydrogen atom, [H] | 416 |
| C-H | NC1CCCC[C]1Br + hydrogen atom, [H] | 414 |
| C-H | NC1CCC[CH]C1Br + hydrogen atom, [H] | 405 |
| C-N | amino radical, [NH2] + BrC1[CH]CCCC1 | 354 |
| C-Br | NC1[CH]CCCC1 + bromine atom, [Br] | 309 |

### CC(C)c1cocc1C(C)(C)C

| bond | radicals formed | bond dissociation enthalpy (kJ/mol) |
| --- | --- | --- |
| C-H | CC(C)c1co[c]c1C(C)(C)C + hydrogen atom, [H] | 498 |
| C-H | CC(C)c1[c]occ1C(C)(C)C + hydrogen atom, [H] | 496 |
| C-C | isopropyl radical, C[CH]C + CC(C)(C)c1[c]coc1 | 440 |
| C-C | CC(C)c1[c]coc1 + tert-butyl radical, C[C](C)C | 436 |
| C-H | [CH2]C(C)c1cocc1C(C)(C)C + hydrogen atom, [H] | 425 |
| C-H | [CH2]C(C)(C)c1cocc1C(C)C + hydrogen atom, [H] | 424 |
| C-H | C[C](C)c1cocc1C(C)(C)C + hydrogen atom, [H] | 384 |
| C-C | C[C](C)c1cocc1C(C)C + methyl radical, [CH3] | 323 |
| C-C | methyl radical, [CH3] + C[CH]c1cocc1C(C)(C)C | 319 |